Conformers, calculated (isolated molecules, atoms numbered as in the SMILES, hydrogens last, ±0.004 eV)

CCc1ccc(OC(F)(F)F)[nH]1:

conformer,shape,ΔE (eV)
1,C1-C2-C3-C4 110°; C5-C6-O7-C8 -85°; C6-O7-C8-F9 64°,0.000
2,C1-C2-C3-C4 117°; C5-C6-O7-C8 -8°; C6-O7-C8-F9 62°,0.051

CCc1ccc(OCc2noc(OC(F)(F)F)n2)cc1:

conformer,shape,ΔE (eV)
1,C1-C2-C3-C4 88°; C5-C6-O7-C8 -6°; C6-O7-C8-C9 -72°; O7-C8-C9-N10 126°; O11-C12-O13-C14 -179°,0.000
2,C1-C2-C3-C4 -78°; C5-C6-O7-C8 -171°; C6-O7-C8-C9 68°; O7-C8-C9-N10 -130°; O11-C12-O13-C14 -180°,0.001
3,C1-C2-C3-C4 -80°; C5-C6-O7-C8 179°; C6-O7-C8-C9 -177°; O7-C8-C9-N10 -113°; O11-C12-O13-C14 180°,0.016
4,C1-C2-C3-C4 -84°; C5-C6-O7-C8 -175°; C6-O7-C8-C9 175°; O7-C8-C9-N10 116°; O11-C12-O13-C14 -180°,0.016
5,C1-C2-C3-C4 -95°; C5-C6-O7-C8 -16°; C6-O7-C8-C9 94°; O7-C8-C9-N10 104°; O11-C12-O13-C14 -179°,0.037

CCc1ccc(SCO)cc1CNc1ccccc1NN:

conformer,shape,ΔE (eV)
1,C1-C2-C3-C4 93°; C5-C6-S7-C8 116°; C6-S7-C8-O9 -68°; S7-C8-O9-H31 -52°; C10-C11-C12-N13 4°,0.000
2,C1-C2-C3-C4 71°; C5-C6-S7-C8 88°; C6-S7-C8-O9 -69°; S7-C8-O9-H31 -56°; C10-C11-C12-N13 -104°,0.012
3,C1-C2-C3-C4 7°; C5-C6-S7-C8 93°; C6-S7-C8-O9 -67°; S7-C8-O9-H31 63°; C10-C11-C12-N13 -101°,0.017
4,C1-C2-C3-C4 90°; C5-C6-S7-C8 129°; C6-S7-C8-O9 79°; S7-C8-O9-H31 58°; C10-C11-C12-N13 112°,0.045
5,C1-C2-C3-C4 92°; C5-C6-S7-C8 104°; C6-S7-C8-O9 -67°; S7-C8-O9-H31 -52°; C10-C11-C12-N13 98°,0.064

CCc1ccc(Sc2ccccc2)cc1C#N:

conformer,shape,ΔE (eV)
1,C1-C2-C3-C4 97°; C5-C6-S7-C8 159°; C6-S7-C8-C9 118°,0.000
2,C1-C2-C3-C4 96°; C5-C6-S7-C8 -152°; C6-S7-C8-C9 56°,0.003
3,C1-C2-C3-C4 -95°; C5-C6-S7-C8 18°; C6-S7-C8-C9 76°,0.008
4,C1-C2-C3-C4 96°; C5-C6-S7-C8 24°; C6-S7-C8-C9 71°,0.008
5,C1-C2-C3-C4 92°; C5-C6-S7-C8 -36°; C6-S7-C8-C9 -61°,0.010